Tautomers, calculated (gas phase, 298.15 K, ±0.3 to 0.7 kcal/mol)

tautomer A: tautomer B, ΔH (A to B) (kcal/mol), ΔG (A to B) (kcal/mol), B at equilibrium (%)
- O=S(=O)(Nc1nnon1)c1ccccc1: O=S(=O)(N=c1nno[nH]1)c1ccccc1, 17.0, 17.3, <1
- CC(=O)Oc1ccnc(C#N)c1: C=C(O)Oc1ccnc(C#N)c1, 25.1, 25.5, <1
- Nc1nc(Cl)ns1: N=c1[nH]c(Cl)ns1, 10.3, 10.3, <1
- Nc1nc(Cl)ns1: N=c1nc(Cl)[nH]s1, 19.5, 19.3, <1
- COc1cccc2ccc(O)cc12: COc1cccc2c1CC(=O)C=C2, 8.8, 8.1, <1
- C[Si](C)(C)CC(=O)CO: C[Si](C)(C)C=C(O)CO, 13.5, 13.2, <1
- C[Si](C)(C)CC(=O)CO: C[Si](C)(C)CC(O)=CO, 12.8, 12.4, <1
- C[Si](C)(C)CC(=O)CO: C[Si](C)(C)CC(O)C=O, 7.2, 7.1, <1
- CC(=O)C=CN(C)CCl: C=C(O)C=CN(C)CCl, 12.3, 13.0, <1
- CSC1CCC(C(=O)O)CC1: CSC1CCC(=C(O)O)CC1, 26.3, 25.8, <1
- CC(=O)NC12CCCCC1CCN(C)CC2: CC(O)=NC12CCCCC1CCN(C)CC2, 16.6, 17.3, <1
- CC(=O)NC12CCCCC1CCN(C)CC2: C=C(O)NC12CCCCC1CCN(C)CC2, 28.8, 29.3, <1